## Isomers of C9H16OS, computed (gas phase, 298.15 K, machine-learned potential, ±0.2 kcal/mol)

isomer: enthalpy above the lowest of these (kcal/mol)
- CS/C=C\[C@@H](C=O)C(C)(C)C: 0.0
- CS/C=C/[C@@H](C=O)C(C)(C)C: 1.1